Reaction thermochemistry (computed, isolated molecules, 298.15 K, ±0.03 eV):

reaction: heat of reaction (eV); Gibbs energy of reaction (eV)
C=C(C)C=C(C(=C)C)C1CC1 + ethylene (C=C) → C=C(C)C1CCCC(C)=C1C1CC1: -1.718; -1.137
C=C(C)C=C(C(=C)C)C1CC1 + hydrogen chloride (Cl) → C=C(C)C=C(C1CC1)C(C)(C)Cl: -0.471; 0.000
C=C(C)C=C(CC#N)C1CC1 + water (O) → CC(C)(O)C=C(CC#N)C1CC1: -0.438; 0.072
C=C(C)C=C(CC#N)C1CC1 + bromine (BrBr) → C=C(C)C(Br)C(Br)(CC#N)C1CC1: -1.003; -0.443
C=C(C)C=C(Oc1ccccc1)C1CC1 + bromine (BrBr) → CC(Br)(C=C(Oc1ccccc1)C1CC1)CBr: -1.069; -0.547
C=C(C)C=C(Oc1ccccc1)C1CC1 + hydrogen ([H][H]) → C=C(C)C=C(CCC)Oc1ccccc1: -1.555; -1.221
C=C(C1CC1)C(C)(C)C + methane (C) → C=C(C(C)C)C1CC1 + ethane (CC): 0.165; 0.091
C=C(C1CC1)C(C)(C)C + hydrogen ([H][H]) → C=C(CCC)C(C)(C)C: -1.527; -1.196
C=C(C1CC1)C1CC1 + hydrogen bromide (Br) → CC(Br)(C1CC1)C1CC1: -0.791; -0.303
C=C(C1CC1)C1CC1 + 1,3-butadiene (C=CC=C) → C1=CCC(C2CC2)(C2CC2)CC1: -1.583; -0.910
C=C(C1CC1)C1CO1 + bromine (BrBr) → BrCC(Br)(C1CC1)C1CO1: -1.183; -0.660
C=C(C1CC1)C1CO1 + hydrogen chloride (Cl) → ClCC(C1CC1)C1CO1: -0.591; -0.126
C=C(C1CC1)P(C)C + chlorine (ClCl) → C=C(C1CC1)P(C)CCl + hydrogen chloride (Cl): -1.208; -1.169
C=C(C1CC1)P(C)C + hydrogen ([H][H]) → C=C(C(C)C)P(C)C: -1.551; -1.209
C=C(C1CC1)[Si](C)(C)C + water (O) → CC(O)(C1CC1)[Si](C)(C)C: -0.366; 0.140
C=C(C1CC1)[Si](C)(C)C + water (O) → C[Si](C)(C)C(CO)C1CC1: -0.300; 0.199